# Computed geometry (isolated molecules, Å, at the energy minimum)

26
C9H14N2S
H 1.57 -2.29 1.34
H -0.08 -2.06 -1.85
H -2.78 1.11 2.43
C -1.71 -0.75 -1.31
C 0.04 0.57 0.27
H 2.07 -1.82 -1.05
H -3.71 1.36 1.13
H 2.16 -0.69 1.79
H 2.85 0.97 -0.07
H 2.71 0.48 -1.76
H 0.70 1.13 0.92
H 3.28 -1.87 1.11
H 3.94 -0.24 -0.72
C 1.95 -0.99 -0.35
H -3.87 -0.81 -2.06
C -1.29 0.95 0.16
H -1.09 2.54 1.56
N -2.16 0.29 -0.63
N -3.03 1.80 1.73
C -1.86 2.12 0.92
S -2.85 -1.61 -2.35
C -0.39 -1.20 -1.26
C 0.52 -0.53 -0.46
H -2.14 2.89 0.20
C 2.92 0.12 -0.75
C 2.26 -1.49 1.06

Structure: CC(C)c1cc(S)nc(CN)c1

10
C4H5Cl
H 1.34 -0.86 -1.68
Cl -1.20 -1.40 -1.07
C 1.59 -0.12 -0.94
H -1.21 0.95 1.74
C 0.69 0.28 -0.03
C -0.68 -0.21 0.09
C -1.53 0.21 1.02
H 0.96 1.02 0.71
H 2.58 0.29 -0.94
H -2.54 -0.16 1.09

Structure: C=CC(=C)Cl

42
C14H18FN5O4
C 2.31 -3.73 0.58
C -2.62 -0.95 -1.18
H 2.15 2.01 -2.17
H -1.33 -2.84 0.31
H -1.00 -1.21 3.67
O 2.67 2.56 1.91
C -0.38 -1.50 -2.27
C 2.61 4.36 -0.44
N 0.53 0.65 1.67
O -3.41 -1.57 -0.48
O 1.87 2.54 -1.42
H -2.26 -1.03 1.54
H 3.27 5.20 -0.33
H -0.93 -1.53 -3.20
C -0.78 -1.89 0.27
C -1.16 -1.17 -1.01
H 0.53 4.24 0.11
N -0.72 2.28 0.80
N -0.71 0.27 1.42
H 0.44 -1.77 2.80
H -0.57 0.71 -2.06
H 2.59 -4.76 0.68
C 0.49 1.92 1.27
C 1.02 -3.42 0.43
C -0.65 -1.75 2.80
O 0.61 -2.13 0.27
H -1.02 -2.77 2.86
N -1.47 1.22 0.90
N 2.81 3.59 -1.43
C -0.17 -0.19 -1.60
H -2.97 1.05 -1.76
H -4.16 -0.11 -2.37
H 0.40 -2.24 -2.17
H 0.24 -4.17 0.41
F 1.62 5.18 1.51
C 1.51 4.17 0.57
C -3.11 0.05 -2.19
C -1.18 -1.11 1.53
H -2.55 0.01 -3.12
H 3.07 -2.96 0.61
C 1.66 2.83 1.32
H 0.75 -0.06 -1.05

Structure: C=CO[C@@H]([C@@H](C)n1nnc(C(=O)[C@@H](F)/C=N\O)n1)C1(C(C)=O)CC1